# Reaction enthalpies from bond strengths, calculated (isolated molecules, 298.15 K, bond dissociation enthalpies in kcal/mol, ±0.6 kcal/mol)

CC(=O)OCC=Cc1cccc(C#N)c1 + hydrogen bromide, Br -> N#Cc1cccc(C=CCBr)c1 + acetic acid, CC(=O)O; broken C-O in CC(=O)OCC=Cc1cccc(C#N)c1 69.3, Br-H in hydrogen bromide, Br 87.2; formed C-Br in N#Cc1cccc(C=CCBr)c1 51.7, O-H in acetic acid, CC(=O)O 109.3; ΔH 156.5 - 161.0 = -4.5 kcal/mol

CC(=O)OC1CC(Cc2ccccc2)C(=O)O1 + hydrogen fluoride, F -> CC(=O)F + O=C1OC(O)CC1Cc1ccccc1; broken C-O in CC(=O)OC1CC(Cc2ccccc2)C(=O)O1 97.0, F-H in hydrogen fluoride, F 136.3; formed C-F in CC(=O)F 121.7, O-H in O=C1OC(O)CC1Cc1ccccc1 106.8; ΔH 233.3 - 228.5 = 4.8 kcal/mol

CSc1cnc(OC(C)=O)nc1 + hydrogen peroxide, OO -> peracetic acid, CC(=O)OO + CSc1cnc(O)nc1; broken O-C in CSc1cnc(OC(C)=O)nc1 101.3, O-O in hydrogen peroxide, OO 50.1; formed O-O in peracetic acid, CC(=O)OO 45.8, C-O in CSc1cnc(O)nc1 118.3; ΔH 151.4 - 164.1 = -12.7 kcal/mol